Computed positions (Å), molecules relaxed and distorted. Atoms in the order of the SMILES, hydrogens last

Clc1ccc(C2CC2)cc1

Relaxed:
{"atoms": ["Cl", "C", "C", "C", "C", "C", "C", "C", "C", "C", "H", "H", "H", "H", "H", "H", "H", "H", "H"],
 "positions": [[3.841, -0.032, 2.316], [2.312, 0.056, 1.504], [2.119, -0.657, 0.329], [0.891, -0.583, -0.316], [-0.151, 0.194, 0.196], [-1.469, 0.29, -0.475], [-1.567, 0.271, -1.981], [-2.058, -0.901, -1.19], [0.075, 0.896, 1.379], [1.296, 0.834, 2.038], [2.919, -1.26, -0.073], [0.752, -1.144, -1.231], [-2.177, 0.928, 0.034], [-2.297, 0.92, -2.442], [-0.643, 0.162, -2.527], [-3.124, -1.054, -1.109], [-1.467, -1.804, -1.202], [-0.719, 1.504, 1.794], [1.462, 1.382, 2.954]]}

17.1 kcal/mol higher:
{"atoms": ["Cl", "C", "C", "C", "C", "C", "C", "C", "C", "C", "H", "H", "H", "H", "H", "H", "H", "H", "H"],
 "positions": [[3.658, -0.021, 2.219], [2.312, 0.056, 1.504], [2.119, -0.657, 0.329], [0.891, -0.583, -0.316], [-0.151, 0.194, 0.196], [-1.469, 0.29, -0.475], [-1.567, 0.271, -1.981], [-2.058, -0.901, -1.19], [0.075, 0.896, 1.379], [1.296, 0.834, 2.038], [2.919, -1.26, -0.073], [0.752, -1.144, -1.231], [-2.177, 0.928, 0.034], [-2.297, 0.92, -2.442], [-0.643, 0.162, -2.527], [-3.124, -1.054, -1.109], [-1.467, -1.804, -1.202], [-0.719, 1.504, 1.794], [1.462, 1.382, 2.954]]}

C=CCC(=O)C(=O)Cc1ccc(C#N)cc1

Relaxed:
{"atoms": ["C", "C", "C", "C", "O", "C", "O", "C", "C", "C", "C", "C", "C", "N", "C", "C", "H", "H", "H", "H", "H", "H", "H", "H", "H", "H", "H"],
 "positions": [[0.406, 0.407, -2.653], [0.198, 1.517, -1.946], [1.306, 2.341, -1.341], [1.355, 1.999, 0.126], [0.85, 2.658, 1.005], [2.068, 0.683, 0.489], [2.971, 0.276, -0.203], [1.549, -0.033, 1.713], [0.22, -0.65, 1.348], [0.188, -1.842, 0.624], [-1.018, -2.389, 0.216], [-2.212, -1.736, 0.526], [-3.464, -2.29, 0.098], [-4.475, -2.734, -0.252], [-2.191, -0.54, 1.247], [-0.978, -0.003, 1.651], [1.407, 0.055, -2.863], [-0.423, -0.169, -3.041], [-0.813, 1.842, -1.731], [1.108, 3.406, -1.439], [2.257, 2.084, -1.801], [2.273, -0.795, 1.992], [1.422, 0.683, 2.523], [1.116, -2.341, 0.374], [-1.044, -3.313, -0.342], [-3.12, -0.042, 1.484], [-0.956, 0.931, 2.195]]}

57.3 kcal/mol higher:
{"atoms": ["C", "C", "C", "C", "O", "C", "O", "C", "C", "C", "C", "C", "C", "N", "C", "C", "H", "H", "H", "H", "H", "H", "H", "H", "H", "H", "H"],
 "positions": [[0.406, 0.413, -2.651], [0.217, 1.507, -1.895], [1.336, 2.224, -1.327], [1.332, 2.023, 0.153], [0.806, 2.657, 1.018], [2.017, 0.767, 0.43], [2.978, 0.281, -0.211], [1.563, -0.152, 1.753], [0.222, -0.67, 1.354], [0.233, -1.839, 0.589], [-0.994, -2.319, 0.224], [-2.177, -1.725, 0.492], [-3.516, -2.266, 0.142], [-4.516, -2.664, -0.285], [-2.161, -0.528, 1.181], [-1.006, -0.011, 1.672], [1.437, 0.108, -2.902], [-0.406, -0.169, -2.971], [-0.842, 1.88, -1.761], [1.121, 3.366, -1.44], [2.196, 2.074, -1.797], [2.292, -0.833, 2.006], [1.455, 0.702, 2.516], [1.015, -2.3, 0.386], [-1.092, -3.276, -0.361], [-3.187, -0.007, 1.483], [-0.937, 0.94, 2.249]]}

CCC/N=C(/Cc1ccc(N)cc1)OC

38.2 kcal/mol higher:
{"atoms": ["C", "C", "C", "N", "C", "C", "C", "C", "C", "C", "N", "C", "C", "O", "C", "H", "H", "H", "H", "H", "H", "H", "H", "H", "H", "H", "H", "H", "H", "H", "H", "H", "H"],
 "positions": [[-0.993, -4.774, 0.25], [-1.193, -3.812, -0.963], [-0.079, -2.735, -1.049], [-0.109, -1.82, 0.018], [0.755, -0.964, 0.18], [0.741, 0.004, 1.25], [0.194, 1.316, 0.86], [0.745, 2.565, 1.346], [0.25, 3.724, 1.051], [-0.869, 3.914, 0.18], [-1.429, 5.096, -0.218], [-1.519, 2.676, -0.276], [-0.999, 1.422, 0.045], [1.651, -0.811, -0.822], [2.686, 0.156, -0.703], [-1.683, -5.515, 0.283], [-0.852, -4.269, 1.195], [-0.047, -5.314, -0.014], [-1.224, -4.441, -1.908], [-2.16, -3.301, -0.879], [0.876, -3.155, -1.261], [-0.306, -2.154, -1.959], [0.112, -0.47, 1.997], [1.692, 0.129, 1.674], [1.578, 2.482, 1.968], [0.674, 4.699, 1.353], [-1.167, 5.84, 0.461], [-2.347, 5.154, -0.402], [-2.386, 2.727, -0.95], [-1.464, 0.569, -0.277], [3.237, 0.059, -1.655], [2.243, 1.141, -0.559], [3.315, -0.17, 0.055]]}

Relaxed:
{"atoms": ["C", "C", "C", "N", "C", "C", "C", "C", "C", "C", "N", "C", "C", "O", "C", "H", "H", "H", "H", "H", "H", "H", "H", "H", "H", "H", "H", "H", "H", "H", "H", "H", "H"],
 "positions": [[-0.936, -4.774, 0.203], [-1.205, -3.843, -0.968], [-0.139, -2.769, -1.105], [-0.157, -1.897, 0.063], [0.71, -0.974, 0.117], [0.709, 0.0, 1.262], [0.167, 1.357, 0.872], [0.758, 2.529, 1.338], [0.249, 3.777, 1.004], [-0.876, 3.885, 0.187], [-1.355, 5.137, -0.208], [-1.471, 2.713, -0.286], [-0.957, 1.471, 0.055], [1.607, -0.816, -0.894], [2.658, 0.133, -0.752], [-1.723, -5.52, 0.31], [-0.874, -4.206, 1.13], [0.01, -5.301, 0.068], [-1.251, -4.413, -1.899], [-2.174, -3.357, -0.84], [0.847, -3.23, -1.219], [-0.309, -2.176, -2.009], [0.084, -0.451, 2.031], [1.711, 0.115, 1.676], [1.634, 2.469, 1.973], [0.729, 4.675, 1.373], [-1.144, 5.88, 0.437], [-2.331, 5.142, -0.458], [-2.342, 2.779, -0.926], [-1.435, 0.573, -0.315], [3.204, 0.105, -1.689], [2.272, 1.136, -0.587], [3.33, -0.146, 0.06]]}